**Calculated enthalpies of homolysis (isolated molecules, 298.15 K, some bonds left out, ±0.5 kcal/mol)**

COC(Cl)CO:

bond	radicals formed	enthalpy of homolysis (kcal/mol)
C-O	[CH3] (methyl radical) + [O]C(Cl)CO	84.8
C-Cl	CO[CH]CO + [Cl] (chlorine atom)	85.1
C-C	CO[CH]Cl + [CH2]O	87.1
C-O	C[O] (methoxy radical) + OC[CH]Cl	89.6
C-O	[CH2]C(Cl)OC + [OH] (hydroxyl radical)	95.4
C-H	COC(Cl)[CH]O + [H] (hydrogen atom)	95.8
C-H	CO[C](Cl)CO + [H] (hydrogen atom)	97.5
C-H	[CH2]OC(Cl)CO + [H] (hydrogen atom)	98.9
O-H	COC(Cl)C[O] + [H] (hydrogen atom)	107.3

COC(=O)c1cccc2ccc(SC)cc12:

bond	radicals formed	enthalpy of homolysis (kcal/mol)
C-S	COC(=O)c1cccc2ccc([S])cc12 + [CH3] (methyl radical)	68.8
C-O	[CH3] (methyl radical) + CSc1ccc2cccc(C([O])=O)c2c1	86.2
C-S	COC(=O)c1cccc2cc[c]cc12 + C[S]	87.9
C-H	[CH2]Sc1ccc2cccc(C(=O)OC)c2c1 + [H] (hydrogen atom)	94.8
C-O	C[O] (methoxy radical) + CSc1ccc2cccc([C]=O)c2c1	98.1
C-H	[CH2]OC(=O)c1cccc2ccc(SC)cc12 + [H] (hydrogen atom)	99.1
C-C	CO[C]=O + CSc1ccc2ccc[c]c2c1	106.3
C-H	COC(=O)c1cccc2ccc(SC)[c]c12 + [H] (hydrogen atom)	111.2
C-H	COC(=O)c1[c]ccc2ccc(SC)cc12 + [H] (hydrogen atom)	112.8
C-H	COC(=O)c1cc[c]c2ccc(SC)cc12 + [H] (hydrogen atom)	113.0
C-H	COC(=O)c1cccc2[c]cc(SC)cc12 + [H] (hydrogen atom)	113.1
C-H	COC(=O)c1c[c]cc2ccc(SC)cc12 + [H] (hydrogen atom)	113.3
C-H	COC(=O)c1cccc2c[c]c(SC)cc12 + [H] (hydrogen atom)	113.5

C=CCC=NCCc1ccccc1:

bond	radicals formed	enthalpy of homolysis (kcal/mol)
C-C	[CH2]N=CCC=C + [CH2]c1ccccc1 (benzyl radical)	68.0
C-C	[CH2]C=C (allyl radical) + [CH]=NCCc1ccccc1	76.9
C-N	C=CCC=[N] + [CH2]Cc1ccccc1	77.6
C-H	C=C[CH]C=NCCc1ccccc1 + [H] (hydrogen atom)	79.2
C-H	C=CCC=N[CH]Cc1ccccc1 + [H] (hydrogen atom)	89.5
C-C	[CH]=C (vinyl radical) + [CH2]C=NCCc1ccccc1	90.0
C-H	C=CCC=NC[CH]c1ccccc1 + [H] (hydrogen atom)	91.0
C-H	C=CC[C]=NCCc1ccccc1 + [H] (hydrogen atom)	97.5
C-C	[CH2]CN=CCC=C + [c]1ccccc1 (phenyl radical)	105.0
C-H	C=[C]CC=NCCc1ccccc1 + [H] (hydrogen atom)	107.9
C-H	[CH]=CCC=NCCc1ccccc1 + [H] (hydrogen atom)	111.7
C-H	C=CCC=NCCc1c[c]ccc1 + [H] (hydrogen atom)	112.6
C-H	C=CCC=NCCc1cc[c]cc1 + [H] (hydrogen atom)	112.9
C-H	C=CCC=NCCc1[c]cccc1 + [H] (hydrogen atom)	113.1

CS(=O)(=O)C1C=CNC=C1:

bond	radicals formed	enthalpy of homolysis (kcal/mol)
C-S	C[S](=O)=O + [CH]1C=CNC=C1	48.3
C-H	CS(=O)(=O)[C]1C=CNC=C1 + [H] (hydrogen atom)	72.5
N-H	CS(=O)(=O)C1C=C[N]C=C1 + [H] (hydrogen atom)	84.0
C-H	[CH2]S(=O)(=O)C1C=CNC=C1 + [H] (hydrogen atom)	104.5
C-H	CS(=O)(=O)C1C=[C]NC=C1 + [H] (hydrogen atom)	113.1
C-H	CS(=O)(=O)C1[C]=CNC=C1 + [H] (hydrogen atom)	115.4